**Geometry and vibrations of COC(=O)CSc1nc(C(F)(F)Cc2cccs2)n[nH]1, C11H11F2N3O2S2 (computed, isolated molecules, Å, at the energy minimum)**

31
COC(=O)CSc1nc(C(F)(F)Cc2cccs2)n[nH]1
N 0.527 -1.532 0.816
C -3.058 0.627 2.125
F 3.159 -2.071 0.731
H 3.473 1.164 0.990
N -0.643 -0.867 0.931
H -1.527 -1.275 0.647
H 4.708 -0.032 0.583
C 3.798 -0.428 -2.003
H 4.579 -1.161 -1.867
C -0.423 0.378 1.390
H -2.741 -0.175 2.786
C 3.282 0.301 -0.967
H -4.804 0.295 -1.450
S 2.048 1.363 -1.524
S -1.620 1.623 1.648
H -3.718 1.308 2.656
H -6.281 1.052 -0.785
C -5.494 0.328 -0.612
F 3.308 -0.847 2.527
C 2.230 0.838 -3.142
H 3.467 -0.588 -4.187
C 3.196 -0.121 -3.253
O -4.811 0.783 0.568
N 0.868 0.574 1.582
C 3.653 0.220 0.479
H 1.621 1.263 -3.921
C 1.395 -0.624 1.211
H -5.907 -0.662 -0.443
C -3.761 0.054 0.922
O -3.402 -0.942 0.334
C 2.876 -0.846 1.232

Harmonic vibrations (cm^-1): 12, 19, 26, 35, 69, 79, 86, 109, 127, 139, 145, 164, 225, 244, 252, 282, 290, 315, 327, 369, 410, 433, 486, 489, 525, 570, 588, 608, 634, 660, 678, 708, 733, 735, 765, 782, 792, 810, 847, 868, 872, 911, 917, 939, 995, 1035, 1047, 1059, 1086, 1101, 1111, 1158, 1173, 1186, 1194, 1221, 1221, 1252, 1256, 1285, 1302, 1356, 1359, 1381, 1398, 1452, 1459, 1471, 1480, 1484, 1498, 1506, 1527, 1563, 1581, 1772, 3072, 3074, 3090, 3131, 3160, 3161, 3193, 3211, 3226, 3254, 3509
Zero-point energy: 6.021 eV
Entropy at 298.15 K (vibrations below 60 cm^-1 counted as 60): 602.2 J/(mol K)
Rotational constants (GHz): 0.475, 0.160, 0.138